## Tautomers (calculated, isolated molecules, 298.15 K, machine-learned potential, ±0.9 kcal/mol)

tautomer A,tautomer B,ΔH (A to B) (kcal/mol),ΔG (A to B) (kcal/mol)
C#CC(N=O)n1nnc(C(C)C(N(C)CF)P(C)C)c1C#N,C#CC(=NO)n1nnc(C(C)C(N(C)CF)P(C)C)c1C#N,-18.1,-17.5